# Deprotonation enthalpies of C=C(C)COCB(O)O, calculated (gas phase, 298.15 K, machine-learned potential, ±2 kJ/mol)

ion formed: atom, deprotonation enthalpy (kJ/mol)
- C=C(C)COCB([O-])O: O, 1500